Bond dissociation enthalpies, computed (isolated molecules, 298.15 K, ±2 kJ/mol)

C=CCOCC=Cc1ccc(OC)cc1

bond: radicals formed | bond dissociation enthalpy (kJ/mol)
C-O: C=CCOCC=Cc1ccc([O])cc1 + methyl radical, [CH3] | 257.6
C-O: C=CC[O] + [CH2]C=Cc1ccc(OC)cc1 | 278.2
C-O: allyl radical, [CH2]C=C + COc1ccc(C=CC[O])cc1 | 296.3
C-H: C=CCO[CH]C=Cc1ccc(OC)cc1 + hydrogen atom, [H] | 322.6
C-H: C=C[CH]OCC=Cc1ccc(OC)cc1 + hydrogen atom, [H] | 336.2
C-C: vinyl radical, [CH]=C + [CH2]OCC=Cc1ccc(OC)cc1 | 405.5
C-C: [CH2]OCC=C + [CH]=Cc1ccc(OC)cc1 | 408.7
C-H: [CH2]Oc1ccc(C=CCOCC=C)cc1 + hydrogen atom, [H] | 408.9
C-O: C=CCOCC=Cc1cc[c]cc1 + methoxy radical, C[O] | 429.5
C-H: C=CCOCC=[C]c1ccc(OC)cc1 + hydrogen atom, [H] | 432.9
C-H: C=[C]COCC=Cc1ccc(OC)cc1 + hydrogen atom, [H] | 457.7
C-H: C=CCOC[C]=Cc1ccc(OC)cc1 + hydrogen atom, [H] | 458.1
C-H: [CH]=CCOCC=Cc1ccc(OC)cc1 + hydrogen atom, [H] | 464.2
C-H: C=CCOCC=Cc1c[c]c(OC)cc1 + hydrogen atom, [H] | 471.4
C-H: C=CCOCC=Cc1[c]cc(OC)cc1 + hydrogen atom, [H] | 471.4
C-C: [CH]=CCOCC=C + COc1cc[c]cc1 | 494.0

CC(CC=O)Oc1ccccc1

C-O: C[CH]CC=O + phenoxy radical, [O]c1ccccc1 | 281.8
C-C: C[CH]Oc1ccccc1 + [CH2]C=O | 333.0
C-C: [CH2]C(C)Oc1ccccc1 + formyl radical, [CH]=O | 351.4
C-C: methyl radical, [CH3] + O=CC[CH]Oc1ccccc1 | 366.4
C-H: CC(C[C]=O)Oc1ccccc1 + hydrogen atom, [H] | 374.0
C-H: CC([CH]C=O)Oc1ccccc1 + hydrogen atom, [H] | 382.4
C-H: C[C](CC=O)Oc1ccccc1 + hydrogen atom, [H] | 400.3
C-O: CC([O])CC=O + phenyl radical, [c]1ccccc1 | 426.6
C-H: [CH2]C(CC=O)Oc1ccccc1 + hydrogen atom, [H] | 428.2
C-H: CC(CC=O)Oc1[c]cccc1 + hydrogen atom, [H] | 468.7
C-H: CC(CC=O)Oc1c[c]ccc1 + hydrogen atom, [H] | 470.5
C-H: CC(CC=O)Oc1cc[c]cc1 + hydrogen atom, [H] | 475.9